## Dissociation curves (calculated, gas phase, molecules kept rigid in the shapes that they have in contact, zero with the same shapes far apart, ±0.004 eV)

### CC(C)=O and [H][H], O···H

distance (Å): energy (eV)
- 2.25: -0.013
- 2.45: -0.032
- 2.65: -0.037
- 2.85: -0.034
- 3.05: -0.030
- 3.35: -0.023
- 3.65: -0.017
- 4.15: -0.010
- 4.65: -0.006
- 5.65: -0.002
- 6.65: -0.001
- 8.65: 0.000

### CC#C[N+](=O)[O-] and COC, C···O

- 2.79: -0.121
- 2.99: -0.192
- 3.19: -0.208
- 3.39: -0.199
- 3.59: -0.178
- 3.89: -0.142
- 4.19: -0.110
- 4.69: -0.071
- 5.19: -0.047
- 6.19: -0.024
- 7.19: -0.014
- 9.19: -0.006

### C=CCOC=C and N, C···N

- 2.85: -0.051
- 3.05: -0.133
- 3.25: -0.152
- 3.45: -0.142
- 3.65: -0.122
- 3.95: -0.091
- 4.25: -0.065
- 4.75: -0.037
- 5.25: -0.021
- 6.25: -0.007
- 7.25: -0.003
- 9.25: -0.001

### CS[C@@H](O)Cl and CN(C)C, H···N

- 1.31: -0.175
- 1.51: -0.559
- 1.71: -0.641
- 1.91: -0.598
- 2.11: -0.512
- 2.41: -0.377
- 2.71: -0.267
- 3.21: -0.149
- 3.71: -0.085
- 4.71: -0.033
- 5.71: -0.014
- 7.71: -0.004

### NC(N)=[NH2+] and Nc1ccccc1, H···N

- 1.51: -0.580
- 1.71: -0.924
- 1.91: -1.002
- 2.11: -0.957
- 2.31: -0.865
- 2.61: -0.712
- 2.91: -0.577
- 3.41: -0.413
- 3.91: -0.307
- 4.91: -0.186
- 5.91: -0.120
- 7.91: -0.063

### CC(=O)C1C=C1 and Br, O···Br

- 2.85: -0.133
- 3.05: -0.279
- 3.25: -0.310
- 3.45: -0.292
- 3.65: -0.255
- 3.95: -0.195
- 4.25: -0.144
- 4.75: -0.087
- 5.25: -0.054
- 6.25: -0.024
- 7.25: -0.012
- 9.25: -0.005